## Calculated conformers (gas phase, atoms numbered as in the SMILES, hydrogens last, ±0.004 eV)

### N[C@]1(Sc2ccc3cccnc3n2)NCCC[C@@H]2CCCCC[C@H]21

conformer	shape	relative energy (eV)
1	H25-N1-C2-S3 -178°; N1-C2-S3-C4 -64°; C2-S3-C4-C5 -178°; hydrogen bond N1-H···N13 2.20 Å; hydrogen bond N14-H···N13 2.20 Å	0.000
2	H25-N1-C2-S3 -58°; N1-C2-S3-C4 -54°; C2-S3-C4-C5 147°; hydrogen bond N14-H···N13 2.10 Å	0.106
3	H25-N1-C2-S3 61°; N1-C2-S3-C4 49°; C2-S3-C4-C5 170°; hydrogen bond N1-H···N13 2.10 Å	0.165
4	H25-N1-C2-S3 -49°; N1-C2-S3-C4 -77°; C2-S3-C4-C5 44°	0.242

### CSC=C=CCC1CC1

conformer	shape	relative energy (eV)
1	C1-S2-C3-C4 1°; C4-C5-C6-C7 6°; C5-C6-C7-C8 157°	0.000
2	C1-S2-C3-C4 1°; C4-C5-C6-C7 120°; C5-C6-C7-C8 152°	0.018
3	C1-S2-C3-C4 0°; C4-C5-C6-C7 -116°; C5-C6-C7-C8 -153°	0.019
4	C1-S2-C3-C4 -2°; C4-C5-C6-C7 116°; C5-C6-C7-C8 -86°	0.019
5	C1-S2-C3-C4 0°; C4-C5-C6-C7 -118°; C5-C6-C7-C8 -82°	0.024

### Cc1ccc([C@H](C=O)C[N+](=O)[O-])cc1

conformer	shape	relative energy (eV)
1	C4-C5-C6-C7 51°; C5-C6-C7-O8 -123°; C5-C6-C9-N10 -61°; C6-C9-N10-O11 126°	0.000
2	C4-C5-C6-C7 55°; C5-C6-C7-O8 -108°; C5-C6-C9-N10 -175°; C6-C9-N10-O11 -163°	0.012
3	C4-C5-C6-C7 51°; C5-C6-C7-O8 -109°; C5-C6-C9-N10 -174°; C6-C9-N10-O11 -164°	0.012
4	C4-C5-C6-C7 -141°; C5-C6-C7-O8 -175°; C5-C6-C9-N10 59°; C6-C9-N10-O11 -143°	0.096

### NC(=O)CS(=O)(=O)NC[N+](=O)[O-]

conformer	shape	relative energy (eV)
1	H13-N1-C2-O3 172°; N1-C2-C4-S5 123°; C2-C4-S5-O6 -32°; C4-S5-N8-C9 -69°; S5-N8-C9-N10 96°	0.000
2	H13-N1-C2-O3 -4°; N1-C2-C4-S5 -53°; C2-C4-S5-O6 -169°; C4-S5-N8-C9 -104°; S5-N8-C9-N10 -78°; hydrogen bond N1-H···O7 2.14 Å	0.015
3	H13-N1-C2-O3 171°; N1-C2-C4-S5 49°; C2-C4-S5-O6 -66°; C4-S5-N8-C9 -79°; S5-N8-C9-N10 91°; hydrogen bond N1-H···O6 2.13 Å	0.019
4	H13-N1-C2-O3 10°; N1-C2-C4-S5 101°; C2-C4-S5-O6 -45°; C4-S5-N8-C9 -98°; S5-N8-C9-N10 -78°	0.033